Calculated bond strengths (isolated molecules, 298.15 K, machine-learned potential, ±0.5 kcal/mol)

**C=Cc1ccc(Br)nc1**

bond,radicals formed,bond dissociation enthalpy (kcal/mol)
C-C,[CH]=C + Brc1cc[c]cn1,117.4
C-H,C=Cc1c[c]c(Br)nc1 + [H],114.2
C-H,C=Cc1[c]cc(Br)nc1 + [H],112.0
C-H,[CH]=Cc1ccc(Br)nc1 + [H],111.0
C-H,C=Cc1[c]nc(Br)cc1 + [H],107.5
C-H,C=[C]c1ccc(Br)nc1 + [H],103.6
C-Br,C=Cc1cc[c]nc1 + [Br],77.9

**C=Cc1ccc(C#N)nc1**

bond,radicals formed,bond dissociation enthalpy (kcal/mol)
C-C,C=Cc1cc[c]nc1 + [C]#N,126.6
C-C,[CH]=C + N#Cc1cc[c]cn1,117.3
C-H,C=Cc1c[c]c(C#N)nc1 + [H],114.4
C-H,C=Cc1[c]cc(C#N)nc1 + [H],112.4
C-H,[CH]=Cc1ccc(C#N)nc1 + [H],111.1
C-H,C=Cc1[c]nc(C#N)cc1 + [H],107.1
C-H,C=[C]c1ccc(C#N)nc1 + [H],102.2

**C=Cc1ccc(C(C)(C)C)cn1**

bond,radicals formed,bond dissociation enthalpy (kcal/mol)
C-C,[CH]=C + CC(C)(C)c1cc[c]nc1,112.6
C-H,C=Cc1[c]cc(C(C)(C)C)cn1 + [H],112.4
C-H,[CH]=Cc1ccc(C(C)(C)C)cn1 + [H],111.4
C-H,C=Cc1c[c]c(C(C)(C)C)cn1 + [H],110.9
C-H,C=[C]c1ccc(C(C)(C)C)cn1 + [H],106.2
C-H,C=Cc1ccc(C(C)(C)C)[c]n1 + [H],104.8
C-H,[CH2]C(C)(C)c1ccc(C=C)nc1 + [H],102.3
C-C,C=Cc1cc[c]cn1 + C[C](C)C,99.5
C-C,C=Cc1ccc([C](C)C)cn1 + [CH3],75.3

**C=Cc1ccc(C(C)(C)C)nc1**

bond,radicals formed,bond dissociation enthalpy (kcal/mol)
C-C,[CH]=C + CC(C)(C)c1cc[c]cn1,116.9
C-H,[CH]=Cc1ccc(C(C)(C)C)nc1 + [H],112.1
C-H,C=Cc1c[c]c(C(C)(C)C)nc1 + [H],111.6
C-H,C=Cc1[c]cc(C(C)(C)C)nc1 + [H],111.2
C-H,C=Cc1[c]nc(C(C)(C)C)cc1 + [H],106.4
C-H,C=[C]c1ccc(C(C)(C)C)nc1 + [H],103.6
C-H,[CH2]C(C)(C)c1ccc(C=C)cn1 + [H],102.3
C-C,C=Cc1cc[c]nc1 + C[C](C)C,96.4
C-C,C=Cc1ccc([C](C)C)nc1 + [CH3],74.8